# Reaction thermochemistry (computed, gas phase, 298.15 K, from a machine-learned potential, ±0.6 kcal/mol)

reaction	type	ΔH (kcal/mol)	ΔG (kcal/mol)
CC#Cc1cncs1 + [H][H] (hydrogen) ⇌ CC=Cc1cncs1	hydrogenation of the C#C bond to C=C	-40.4	-30.8
O=Cc1ccc(O)nc1 + NO (hydroxylamine) ⇌ ON=Cc1ccc(O)nc1 + O (water)	oxime formation	-12.3	-11.1
C=CC=NP(C)C + Br (hydrogen bromide) ⇌ CP(C)N=CCCBr	addition of hydrogen bromide to the C=C bond	-13.9	-3.8
CC(C)c1nnn[nH]1 + C (methane) ⇌ CC (ethane) + CCc1nnn[nH]1	exchange of groups with methane	4.2	3.0
CSCC(C)CF + ClCl (chlorine) ⇌ CSCC(C)(Cl)CF + Cl (hydrogen chloride)	chlorination of a saturated carbon	-31.8	-30.5
OCCCO + ClCl (chlorine) ⇌ OCCC(O)Cl + Cl (hydrogen chloride)	chlorination of a saturated carbon	-35.6	-34.8
CC(Br)[Si](C)(C)C + Cl (hydrogen chloride) ⇌ CC(Cl)[Si](C)(C)C + Br (hydrogen bromide)	exchange of bromine for chlorine	2.8	2.7
C=CS(=O)(=O)CCN + [H][H] (hydrogen) ⇌ CCS(=O)(=O)CCN	hydrogenation of the C=C bond	-33.7	-25.3
O=[N+]([O-])c1ccon1 + ClCl (chlorine) ⇌ O=[N+]([O-])c1cc(Cl)on1 + Cl (hydrogen chloride)	chlorination of the aromatic ring	-25.0	-24.5
c1cc2cscc2nn1 + O[N+](=O)[O-] (nitric acid) ⇌ O=[N+]([O-])c1scc2nnccc12 + O (water)	nitration of the aromatic ring with nitric acid	-26.1	-24.7
CC(C)c1nnno1 + ClCl (chlorine) ⇌ CC(C)(Cl)c1nnno1 + Cl (hydrogen chloride)	chlorination of a saturated carbon	-27.7	-26.7